Calculated reaction enthalpies from bond strengths (gas phase, 298.15 K, bond dissociation enthalpies in kcal/mol, from a machine-learned potential, ±0.5 kcal/mol)

N#Cc1cscc1CO + C (methane) -> CO (methanol) + Cc1cscc1C#N
Broken: O-C in N#Cc1cscc1CO 81.8, C-H in C (methane) 104.7
Formed: O-C in CO (methanol) 91.8, C-H in Cc1cscc1C#N 90.8
ΔH = 186.5 - 182.6 = 3.9 kcal/mol